## Calculated electron affinities of radicals (gas phase, 298.15 K, ±1.9 kJ/mol)

radical: anion, electron affinity (kJ/mol)
[C]#CC(=O)C1CO1: [C-]#CC(=O)C1CO1, 373.1
C#CC(=O)[C]1CO1: C#CC(=O)[C-]1CO1, 180.7
C=CC(=O)[C]1CO1: C=CC(=O)[C-]1CO1, 163.4
C=C[CH]C(=O)C1CO1: C=C[CH-]C(=O)C1CO1, 193.9
C=CCC(=O)[C]1CO1: C=CCC(=O)[C-]1CO1, 153.6
[CH2]C(=O)NC(=O)C1CO1: [CH2-]C(=O)NC(=O)C1CO1, 219.9
CC(=O)[N]C(=O)C1CO1: CC(=O)[N-]C(=O)C1CO1, 357.8
CC(=O)NC(=O)[C]1CO1: CC(=O)NC(=O)[C-]1CO1, 191.8
[CH2]C(=O)OC(=O)C1CO1: [CH2-]C(=O)OC(=O)C1CO1, 258.2
CC(=O)OC(=O)[C]1CO1: CC(=O)OC(=O)[C-]1CO1, 202.1
C[C](C)C(=O)C1CO1: C[C-](C)C(=O)C1CO1, 167.9
CC(C)C(=O)[C]1CO1: CC(C)C(=O)[C-]1CO1, 146.1
C[CH]C(=O)C1CO1: C[CH-]C(=O)C1CO1, 175.5
CCC(=O)[C]1CO1: CCC(=O)[C-]1CO1, 140.9
CN(C)C(=O)[C]1CO1: CN(C)C(=O)[C-]1CO1, 129.7
[CH2]S(=O)(=O)C(=O)C1CO1: [CH2-]S(=O)(=O)C(=O)C1CO1, 275.3
CS(=O)(=O)C(=O)[C]1CO1: CS(=O)(=O)C(=O)[C-]1CO1, 250.0
CSC(=O)[C]1CO1: CSC(=O)[C-]1CO1, 171.4
[NH]C(=O)C(=O)C1CO1: [NH-]C(=O)C(=O)C1CO1, 338.5
NC(=O)C(=O)[C]1CO1: NC(=O)C(=O)[C-]1CO1, 196.3
[O]B(O)C(=O)C1CO1: O=C(B([O-])O)C1CO1, 327.0
O=C(B(O)O)[C]1CO1: O=C(B(O)O)[C-]1CO1, 193.7